Proton affinities, computed (isolated molecules, 298.15 K, ±0.02 eV):

C=CC(CN(C)C)(OC)OC:

ion formed	atom	proton affinity (eV)
C=CC(C[NH+](C)C)(OC)OC	N	10.260

C=CCC(C=C)(OC)OC:

ion formed	atom	proton affinity (eV)
C=CCC(C=C)(OC)[OH+]C	O	8.766

C=CCC(CC=O)(OC)OC:

ion formed	atom	proton affinity (eV)
C=CCC(CC=O)(OC)[OH+]C	O	9.073

C=CCC(OC)(OC)C(=O)OC:

ion formed	atom	proton affinity (eV)
C=CCC(OC)(OC)C(=[OH+])OC	O	9.108
C=CCC(OC)([OH+]C)C(=O)OC	O	8.906
C=CCC(OC)(OC)C(=O)[OH+]C	O	8.314

C=CCC(OC)(OC)OC(F)(F)F:

ion formed	atom	proton affinity (eV)
C=CCC(OC)(OC(F)(F)F)[OH+]C	O	8.307

C=CCC(OC)(OC)c1ccc(N)cc1:

ion formed	atom	proton affinity (eV)
C=CCC(OC)(OC)c1ccc([NH3+])cc1	N	9.215

C=CCC(OC)(OC)c1ccc(OC)cc1:

ion formed	atom	proton affinity (eV)
C=CCC(OC)(OC)c1ccc([OH+]C)cc1	O	8.256

C=CCC(OC)OC:

ion formed	atom	proton affinity (eV)
C=CCC(OC)[OH+]C	O	8.691

C=CCC(S)(OC)OC:

ion formed	atom	proton affinity (eV)
C=CCC(S)(OC)[OH+]C	O	8.527

C=CCCC(C=O)(OC)OC:

ion formed	atom	proton affinity (eV)
C=CCCC(C=[OH+])(OC)OC	O	8.697
C=CCCC(C=O)(OC)[OH+]C	O	8.656

C=CCCC(OC)(OC)S(C)=O:

ion formed	atom	proton affinity (eV)
C=CCCC(OC)(OC)S(C)=[OH+]	O	9.698